## Enthalpies of isomers of C11H13ClN4O3S, computed (isolated molecules, 298.15 K, from a machine-learned potential, ±0.3 kcal/mol)

isomer: relative enthalpy (kcal/mol)
O=C(c1nc(/C=N/O)sc1Cl)[C@]12NCCC[C@@H]1OCN2: 10.7
O=C(c1nc(/C=N\O)sc1Cl)[C@]12NCCC[C@H]1OCN2: 0.0
O=C(c1nc(/C=N/O)sc1Cl)[C@]12NCCC[C@H]1OCN2: 0.4
O=C(c1nc(/C=N\O)sc1Cl)[C@]12NCCC[C@@H]1OCN2: 7.4